**Bond lengths and angles (computed, isolated molecules, atoms numbered as in the SMILES, hydrogens last)**

Cc1nc(C#N)c(NCO[C@@H]2CC[C@H]3NCC[C@]32B(O)O)[nH]1:

bond,length (Å)
C1-C2,1.486
C2:N3,1.305
N3:C4,1.390
C4-C5,1.416
C5#N6,1.160
C4:C7,1.374
C7-N8,1.378
N8-C9,1.432
C9-O10,1.416
O10-C11,1.440
C11-C12,1.523
C12-C13,1.528
C13-C14,1.532
C14-N15,1.466
N15-C16,1.459
C16-C17,1.517
C17-C18,1.548
C18-B19,1.586
B19-O20,1.372
B19-O21,1.358
C7:N22,1.366
N22:C2,1.379
C18-C11,1.540
C18-C14,1.563
C1-H23,1.090
C1-H24,1.090
C1-H25,1.085
N8-H26,1.006
C9-H27,1.090
C9-H28,1.089
C11-H29,1.093
C12-H30,1.090
C12-H31,1.091
C13-H32,1.091
C13-H33,1.088
C14-H34,1.099
N15-H35,1.010
C16-H36,1.089
C16-H37,1.099
C17-H38,1.087
C17-H39,1.092
O20-H40,0.958
O21-H41,0.962
N22-H42,1.007

angle,value (degrees)
C1-C2-N3,126.5
C1-C2-N22,122.1
N3-C2-N22,111.5
C2-N3-C4,105.4
N3-C4-C5,124.5
N3-C4-C7,110.2
C5-C4-C7,125.2
C4-C5-N6,176.0
C4-C7-N8,131.3
C4-C7-N22,105.4
N8-C7-N22,123.3
C7-N8-C9,118.7
N8-C9-O10,114.3
C9-O10-C11,114.3

Cc1nc(C#N)cc(C[Si](C)(C)C)n1:

bond,length (Å)
C1-C2,1.495
C2:N3,1.334
N3:C4,1.339
C4-C5,1.445
C5#N6,1.157
C4:C7,1.381
C7:C8,1.400
C8-C9,1.484
C9-Si10,1.900
Si10-C11,1.865
Si10-C12,1.862
Si10-C13,1.867
C8:N14,1.336
N14:C2,1.341
C1-H15,1.090
C1-H16,1.085
C1-H17,1.087
C7-H18,1.080
C9-H19,1.092
C9-H20,1.090
C11-H21,1.091
C11-H22,1.091
C11-H23,1.091
C12-H24,1.091
C12-H25,1.090
C12-H26,1.091
C13-H27,1.091
C13-H28,1.091
C13-H29,1.091

angle,value (degrees)
C1-C2-N3,117.4
C1-C2-N14,116.6
N3-C2-N14,126.0
C2-N3-C4,115.4
N3-C4-C5,116.7
N3-C4-C7,123.6
C5-C4-C7,119.7
C4-C5-N6,177.8
C4-C7-C8,116.7
C7-C8-C9,121.7
C7-C8-N14,120.5
C9-C8-N14,117.7
C8-C9-Si10,112.0
C9-Si10-C11,107.5